Distorted molecules, calculated positions (Å) and forces (kcal/mol/Å, ±0.2). Atoms in the order of the SMILES, hydrogens last

C=C(C)/C=C/C=N\CN

Energy above the relaxed shape: 172.7 kcal/mol

| atom | x (Å) | y (Å) | z (Å) | Fx (kcal/mol/Å) | Fy (kcal/mol/Å) | Fz (kcal/mol/Å) |
| --- | --- | --- | --- | --- | --- | --- |
| C1 | -1.107 | 3.011 | -1.796 | 169.6 | 10.7 | -160.5 |
| C2 | -0.242 | 2.052 | -1.529 | -96.6 | -62.0 | 130.9 |
| C3 | 0.933 | 1.461 | -2.090 | 83.7 | 128.6 | 28.8 |
| C4 | -0.847 | 1.200 | -0.340 | -15.3 | -36.4 | 26.7 |
| C5 | -0.252 | 0.020 | 0.151 | -226.9 | 105.6 | 81.6 |
| C6 | -0.992 | -0.822 | 1.430 | -79.3 | 315.1 | -191.8 |
| N7 | -0.465 | -1.728 | 1.823 | 10.1 | -198.6 | 207.2 |
| C8 | 0.707 | -2.332 | 1.573 | -74.6 | 198.0 | -258.6 |
| N9 | 0.997 | -3.382 | 2.088 | 137.6 | -241.1 | 277.4 |
| H10 | -0.800 | 3.591 | -2.730 | -14.3 | -6.8 | 26.1 |
| H11 | -1.911 | 3.328 | -1.404 | -128.4 | 33.8 | 78.5 |
| H12 | 1.879 | 1.452 | -1.401 | -43.0 | 5.6 | -25.6 |
| H13 | 0.790 | 0.562 | -2.407 | -24.6 | -131.4 | -37.0 |
| H14 | 1.125 | 2.045 | -2.968 | 20.0 | 8.5 | -14.0 |
| H15 | -2.019 | 1.512 | 0.106 | 83.8 | -18.1 | -29.6 |
| H16 | 0.568 | -0.268 | -0.187 | 165.0 | -59.2 | -67.3 |
| H17 | -1.829 | -0.117 | 1.688 | -0.5 | -36.4 | 11.0 |
| H18 | 1.437 | -1.577 | 1.538 | 34.5 | 19.1 | -2.2 |
| H19 | 0.386 | -2.634 | 0.467 | 38.7 | 13.9 | 15.8 |
| H20 | 1.063 | -3.261 | 3.245 | 14.6 | 0.4 | -75.3 |
| H21 | 0.309 | -4.035 | 2.197 | -54.2 | -49.2 | -22.1 |

CCC(=O)/C=C(/O)[Si](C)(C)C

Energy above the relaxed shape: 5.0 kcal/mol

| atom | x (Å) | y (Å) | z (Å) | Fx (kcal/mol/Å) | Fy (kcal/mol/Å) | Fz (kcal/mol/Å) |
| --- | --- | --- | --- | --- | --- | --- |
| C1 | -1.799 | 0.423 | -3.564 | -0.4 | -0.2 | 0.1 |
| C2 | -1.501 | -0.785 | -2.697 | 0.4 | 0.2 | 0.0 |
| C3 | -0.788 | -0.438 | -1.410 | 0.5 | 0.3 | 0.0 |
| O4 | -0.481 | 0.717 | -1.143 | -0.7 | -0.3 | -0.4 |
| C5 | -0.484 | -1.547 | -0.511 | -0.4 | 0.1 | -0.3 |
| C6 | 0.149 | -1.342 | 0.662 | -0.1 | 0.0 | 0.9 |
| O7 | 0.377 | -2.453 | 1.420 | -0.1 | -0.3 | -0.2 |
| Si8 | 0.758 | 0.330 | 1.369 | 3.2 | 6.6 | -11.6 |
| C9 | -0.640 | 1.481 | 1.796 | -0.4 | -0.6 | 1.4 |
| C10 | 2.097 | 1.120 | 0.283 | 48.1 | -45.9 | 105.2 |
| C11 | 1.536 | -0.185 | 3.008 | 3.0 | 2.1 | -1.6 |
| H12 | -0.882 | 0.939 | -3.836 | 0.3 | 0.1 | 0.0 |
| H13 | -2.426 | 1.135 | -3.031 | 0.1 | -0.1 | -0.1 |
| H14 | -2.313 | 0.122 | -4.475 | 0.1 | 0.0 | 0.0 |
| H15 | -2.414 | -1.321 | -2.430 | -0.4 | -0.1 | 0.0 |
| H16 | -0.880 | -1.513 | -3.227 | -0.1 | 0.1 | 0.0 |
| H17 | -0.778 | -2.550 | -0.795 | 0.0 | -0.1 | -0.1 |
| H18 | 0.828 | -2.193 | 2.227 | 0.2 | -0.2 | 0.2 |
| H19 | -1.372 | 0.972 | 2.425 | -0.5 | 0.4 | 0.1 |
| H20 | -0.250 | 2.328 | 2.365 | -0.1 | -0.3 | -0.2 |
| H21 | -1.141 | 1.858 | 0.908 | 0.2 | -0.1 | 0.0 |
| H22 | 2.602 | 1.884 | 0.932 | -11.0 | -7.9 | -15.8 |
| H23 | 1.756 | 1.502 | -0.576 | -26.2 | 32.5 | -72.3 |
| H24 | 2.891 | 0.342 | 0.133 | -15.3 | 14.1 | -4.6 |
| H25 | 0.823 | -0.646 | 3.697 | -0.4 | 0.3 | -1.1 |
| H26 | 2.391 | -0.855 | 2.888 | 0.1 | -0.2 | 0.3 |
| H27 | 1.912 | 0.709 | 3.509 | 0.0 | -0.3 | 0.0 |